Enthalpies of homolysis (calculated, gas phase, 298.15 K, some bonds left out, machine-learned potential, ±2 kJ/mol):

COCNCc1ccccc1:

bond  radicals formed                           enthalpy of homolysis (kJ/mol)
C-O   [CH3] (methyl radical) + [O]CNCc1ccccc1   348.1
C-O   C[O] (methoxy radical) + [CH2]NCc1ccccc1  347.4
C-N   [CH2]OC + [NH]Cc1ccccc1                   355.3
C-N   COC[NH] + [CH2]c1ccccc1 (benzyl radical)  302.9
C-C   [CH2]NCOC + [c]1ccccc1 (phenyl radical)   405.1
C-H   [CH2]OCNCc1ccccc1 + [H] (hydrogen atom)   400.9
C-H   CO[CH]NCc1ccccc1 + [H] (hydrogen atom)    396.2
N-H   COC[N]Cc1ccccc1 + [H] (hydrogen atom)     410.2
C-H   COCN[CH]c1ccccc1 + [H] (hydrogen atom)    339.6
C-H   COCNCc1[c]cccc1 + [H] (hydrogen atom)     473.6
C-H   COCNCc1c[c]ccc1 + [H] (hydrogen atom)     470.2
C-H   COCNCc1cc[c]cc1 + [H] (hydrogen atom)     471.6

CS(=O)(=O)CNCBr:

bond  radicals formed                            enthalpy of homolysis (kJ/mol)
C-S   [CH3] (methyl radical) + O=[S](=O)CNCBr    292.2
C-S   C[S](=O)=O + [CH2]NCBr                     270.8
C-N   [CH2]S(C)(=O)=O + [NH]CBr                  374.3
C-N   CS(=O)(=O)C[NH] + [CH2]Br                  366.3
C-Br  [CH2]NCS(C)(=O)=O + [Br] (bromine atom)    278.1
C-H   [CH2]S(=O)(=O)CNCBr + [H] (hydrogen atom)  438.3
C-H   CS(=O)(=O)[CH]NCBr + [H] (hydrogen atom)   379.1
N-H   CS(=O)(=O)C[N]CBr + [H] (hydrogen atom)    416.4
C-H   CS(=O)(=O)CN[CH]Br + [H] (hydrogen atom)   399.1

CS(=O)(=O)CNCC#N:

bond  radicals formed                             enthalpy of homolysis (kJ/mol)
C-S   [CH3] (methyl radical) + N#CCNC[S](=O)=O    290.0
C-S   C[S](=O)=O + [CH2]NCC#N                     273.6
C-N   [CH2]S(C)(=O)=O + N#CC[NH]                  367.0
C-N   CS(=O)(=O)C[NH] + [CH2]C#N                  313.9
C-C   [CH2]NCS(C)(=O)=O + [C]#N                   461.6
C-H   [CH2]S(=O)(=O)CNCC#N + [H] (hydrogen atom)  440.3
C-H   CS(=O)(=O)[CH]NCC#N + [H] (hydrogen atom)   384.1
N-H   CS(=O)(=O)C[N]CC#N + [H] (hydrogen atom)    409.5
C-H   CS(=O)(=O)CN[CH]C#N + [H] (hydrogen atom)   344.7

CS(=O)(=O)CNCC(=O)O:

bond  radicals formed                                enthalpy of homolysis (kJ/mol)
C-S   [CH3] (methyl radical) + O=C(O)CNC[S](=O)=O    287.1
C-S   C[S](=O)=O + [CH2]NCC(=O)O                     277.0
C-N   [CH2]S(C)(=O)=O + [NH]CC(=O)O                  366.3
C-N   CS(=O)(=O)C[NH] + [CH2]C(=O)O                  340.0
C-C   [CH2]NCS(C)(=O)=O + O=[C]O                     358.8
C-O   CS(=O)(=O)CNC[C]=O + [OH] (hydroxyl radical)   461.2
C-H   [CH2]S(=O)(=O)CNCC(=O)O + [H] (hydrogen atom)  437.1
C-H   CS(=O)(=O)[CH]NCC(=O)O + [H] (hydrogen atom)   380.8
N-H   CS(=O)(=O)C[N]CC(=O)O + [H] (hydrogen atom)    415.5
C-H   CS(=O)(=O)CN[CH]C(=O)O + [H] (hydrogen atom)   345.2